**Bonds broken and formed (computed, isolated molecules, 298.15 K, bond dissociation enthalpies in kcal/mol, machine-learned potential, ±0.5 kcal/mol)**

O=CC(O)C(=O)OCF + [H][H] (hydrogen) → O=CCC(=O)OCF + O (water): ΔH -20.7 kcal/mol
  broken: C-O in O=CC(O)C(=O)OCF 84.9, H-H in [H][H] (hydrogen) 104.1
  formed: C-H in O=CCC(=O)OCF 91.1, O-H in O (water) 118.6

O=P(O)(O)OC(O)CO + N (ammonia) → NCO + O=P(O)(O)OCO: ΔH 12.2 kcal/mol
  broken: C-C in O=P(O)(O)OC(O)CO 90.0, N-H in N (ammonia) 107.2
  formed: C-N in NCO 88.1, C-H in O=P(O)(O)OCO 96.9

O=P(O)(O)OC(S)CO + [H][H] (hydrogen) → CO (methanol) + O=P(O)(O)OCS: ΔH -0.1 kcal/mol
  broken: C-C in O=P(O)(O)OC(S)CO 88.3, H-H in [H][H] (hydrogen) 104.1
  formed: C-H in CO (methanol) 96.0, C-H in O=P(O)(O)OCS 96.5